## Bonds broken and formed, computed (isolated molecules, 298.15 K, bond dissociation enthalpies in kcal/mol, from a machine-learned potential, ±0.5 kcal/mol)

O=C(NCCc1ccccc1)OCF + OO (hydrogen peroxide) → O=C(NCCO)OCF + Oc1ccccc1 (phenol); broken C-C in O=C(NCCc1ccccc1)OCF 104.9, O-O in OO (hydrogen peroxide) 50.1; formed C-O in O=C(NCCO)OCF 95.8, C-O in Oc1ccccc1 (phenol) 111.3; ΔH 155.0 - 207.1 = -52.1 kcal/mol

O=C(NCCl)OCC(F)(F)F + N (ammonia) → NNCCl + O=COCC(F)(F)F; broken N-C in O=C(NCCl)OCC(F)(F)F 101.8, N-H in N (ammonia) 107.2; formed N-N in NNCCl 68.9, C-H in O=COCC(F)(F)F 100.3; ΔH 209.0 - 169.2 = 39.8 kcal/mol

O=C(NCCl)OC[N+](=O)[O-] + O (water) → O=C(NCO)OC[N+](=O)[O-] + Cl (hydrogen chloride); broken C-Cl in O=C(NCCl)OC[N+](=O)[O-] 78.6, O-H in O (water) 118.6; formed C-O in O=C(NCO)OC[N+](=O)[O-] 93.5, Cl-H in Cl (hydrogen chloride) 103.0; ΔH 197.2 - 196.5 = 0.7 kcal/mol